**Electron affinities of radicals, calculated (isolated molecules, 298.15 K, ±0.6 kcal/mol)**

{"radical": "CCc1ccc2ccc(C[NH])nc2c1", "anion": "CCc1ccc2ccc(C[NH-])nc2c1", "electron_affinity_kcal_per_mol": 28.6}
{"radical": "CCc1ccc2ccc([NH])cc2n1", "anion": "CCc1ccc2ccc([NH-])cc2n1", "electron_affinity_kcal_per_mol": 47.6}
{"radical": "CCc1ccc2ccc(C[O])cc2n1", "anion": "CCc1ccc2ccc(C[O-])cc2n1", "electron_affinity_kcal_per_mol": 52.6}
{"radical": "CCc1ccc2ccc([NH])nc2c1", "anion": "CCc1ccc2ccc([NH-])nc2c1", "electron_affinity_kcal_per_mol": 53.3}